**Calculated conformers (isolated molecules, atoms numbered as in the SMILES, hydrogens last, ±0.4 kJ/mol)**

CSCC(=O)OCCl

conformer	shape	energy above the lowest (kJ/mol)
1	C1-S2-C3-C4 -66°; S2-C3-C4-O5 94°; C3-C4-O6-C7 171°; C4-O6-C7-Cl8 -81°	0.0
2	C1-S2-C3-C4 69°; S2-C3-C4-O5 -19°; C3-C4-O6-C7 173°; C4-O6-C7-Cl8 -85°	4.2
3	C1-S2-C3-C4 71°; S2-C3-C4-O5 -87°; C3-C4-O6-C7 -176°; C4-O6-C7-Cl8 -176°	7.4
4	C1-S2-C3-C4 -82°; S2-C3-C4-O5 -102°; C3-C4-O6-C7 -176°; C4-O6-C7-Cl8 175°	9.2
5	C1-S2-C3-C4 69°; S2-C3-C4-O5 -10°; C3-C4-O6-C7 179°; C4-O6-C7-Cl8 -178°	12.1

15
CSCC(=O)OCCl conformer 1, 0.0 kJ/mol
C 1.066 1.849 -1.189
S 1.386 0.118 -1.568
C -0.290 -0.541 -1.398
C -0.734 -0.429 0.028
O -1.361 0.486 0.488
O -0.296 -1.486 0.764
C -0.504 -1.374 2.147
Cl 0.763 -0.382 2.902
H 0.708 1.970 -0.169
H 2.017 2.364 -1.301
H 0.345 2.268 -1.888
H -0.240 -1.582 -1.706
H -0.979 0.012 -2.032
H -1.454 -0.901 2.365
H -0.426 -2.373 2.555

15
CSCC(=O)OCCl conformer 2, 4.2 kJ/mol
C -1.496 -1.595 1.657
S -0.389 -0.378 2.389
C 0.763 -0.154 1.035
C 0.201 0.551 -0.174
O -0.952 0.689 -0.461
O 1.228 1.003 -0.950
C 0.848 1.554 -2.184
Cl 0.651 0.284 -3.411
H -2.210 -1.867 2.431
H -0.942 -2.484 1.361
H -2.021 -1.171 0.808
H 1.612 0.414 1.411
H 1.151 -1.117 0.697
H 1.657 2.196 -2.504
H -0.099 2.075 -2.104

15
CSCC(=O)OCCl conformer 3, 7.4 kJ/mol
C -2.210 0.729 1.176
S -1.280 1.710 -0.015
C 0.402 1.274 0.489
C 0.693 -0.147 0.112
O 0.434 -1.111 0.787
O 1.252 -0.229 -1.112
C 1.467 -1.561 -1.551
Cl 2.292 -1.470 -3.100
H -1.992 1.054 2.191
H -3.261 0.904 0.961
H -1.988 -0.329 1.070
H 0.507 1.391 1.565
H 1.068 1.954 -0.035
H 2.096 -2.097 -0.849
H 0.520 -2.071 -1.689

15
CSCC(=O)OCCl conformer 4, 9.2 kJ/mol
C 1.782 0.336 -1.416
S 0.477 -0.732 -2.047
C -0.980 0.059 -1.322
C -1.194 -0.382 0.096
O -2.001 -1.191 0.468
O -0.329 0.236 0.935
C -0.425 -0.208 2.279
Cl 0.867 0.584 3.172
H 2.711 -0.045 -1.835
H 1.634 1.360 -1.753
H 1.834 0.302 -0.332
H -0.875 1.141 -1.382
H -1.836 -0.263 -1.907
H -1.377 0.084 2.709
H -0.286 -1.282 2.335

C/C(=C/c1ccc(N)cc1)[Si](C)(C)C

conformer	shape	energy above the lowest (kJ/mol)
1	C2-C3-C4-C5 58°; C6-C7-N8-H21 -27°; C1-C2-Si11-C12 -28°	0.0
2	C2-C3-C4-C5 -121°; C6-C7-N8-H21 -156°; C1-C2-Si11-C12 -145°	0.1

CC(=O)CO[SiH2]C(N)=O

conformer	shape	energy above the lowest (kJ/mol)
1	C1-C2-C4-O5 167°; C2-C4-O5-Si6 101°; C4-O5-Si6-C7 -96°; O5-Si6-C7-N8 6°; Si6-C7-N8-H17 178°; hydrogen bond N8-H···O3 1.99 Å	0.0
2	C1-C2-C4-O5 176°; C2-C4-O5-Si6 97°; C4-O5-Si6-C7 -100°; O5-Si6-C7-N8 7°; Si6-C7-N8-H17 177°; hydrogen bond N8-H···O3 2.00 Å	0.7

18
CC(=O)CO[SiH2]C(N)=O conformer 1, 0.0 kJ/mol
C -1.693 -2.421 -0.480
C -0.919 -1.250 0.056
O -0.054 -1.370 0.894
C -1.298 0.100 -0.523
O -0.768 1.173 0.188
Si 0.557 2.058 -0.227
C 2.179 1.522 0.592
N 2.260 0.416 1.356
O 3.124 2.274 0.368
H -1.875 -2.318 -1.549
H -2.665 -2.452 0.016
H -1.160 -3.343 -0.272
H -2.389 0.173 -0.528
H -0.977 0.098 -1.574
H 0.749 1.949 -1.687
H 0.306 3.439 0.194
H 3.152 0.161 1.745
H 1.471 -0.209 1.432

18
CC(=O)CO[SiH2]C(N)=O conformer 2, 0.7 kJ/mol
C 2.754 -0.842 -0.693
C 1.289 -0.781 -0.360
O 0.839 -1.238 0.666
C 0.412 -0.081 -1.383
O -0.944 -0.130 -1.074
Si -1.820 1.037 -0.312
C -2.114 0.733 1.535
N -1.517 -0.283 2.189
O -2.890 1.527 2.061
H 3.253 -1.530 -0.019
H 3.187 0.152 -0.573
H 2.911 -1.144 -1.727
H 0.781 0.949 -1.480
H 0.575 -0.566 -2.349
H -3.139 1.088 -0.948
H -1.097 2.319 -0.440
H -1.670 -0.376 3.179
H -0.809 -0.834 1.728

N#CC[C@H](O)[C@H](O)c1ccc(N)cc1

conformer	shape	energy above the lowest (kJ/mol)
1	C2-C3-C4-O5 -179°; C3-C4-O5-H18 -172°; C3-C4-C6-O7 173°; C4-C6-O7-H20 -169°; C4-C6-C8-C9 -105°; hydrogen bond O5-H···O7 2.17 Å	0.0
2	C2-C3-C4-O5 -56°; C3-C4-O5-H18 58°; C3-C4-C6-O7 63°; C4-C6-O7-H20 52°; C4-C6-C8-C9 108°	0.7
3	C2-C3-C4-O5 -156°; C3-C4-O5-H18 -84°; C3-C4-C6-O7 68°; C4-C6-O7-H20 175°; C4-C6-C8-C9 -80°; hydrogen bond O5-H···O7 2.13 Å	6.1
4	C2-C3-C4-O5 -67°; C3-C4-O5-H18 177°; C3-C4-C6-O7 -60°; C4-C6-O7-H20 -169°; C4-C6-C8-C9 -107°	6.6
5	C2-C3-C4-O5 63°; C3-C4-O5-H18 -84°; C3-C4-C6-O7 74°; C4-C6-O7-H20 178°; C4-C6-C8-C9 -87°; hydrogen bond O5-H···O7 2.15 Å	8.6

N#CC[C@H](O)[C@@H](O)c1ccc(N)cc1

conformer	shape	energy above the lowest (kJ/mol)
1	C2-C3-C4-O5 70°; C3-C4-O5-H18 -168°; C3-C4-C6-O7 178°; C4-C6-O7-H20 -176°; C4-C6-C8-C9 -73°; hydrogen bond O5-H···O7 2.18 Å	0.0
2	C2-C3-C4-O5 -58°; C3-C4-O5-H18 67°; C3-C4-C6-O7 178°; C4-C6-O7-H20 -47°; C4-C6-C8-C9 105°; hydrogen bond O7-H···O5 2.19 Å	4.7
3	C2-C3-C4-O5 -162°; C3-C4-O5-H18 -167°; C3-C4-C6-O7 174°; C4-C6-O7-H20 173°; C4-C6-C8-C9 -67°; hydrogen bond O5-H···O7 2.16 Å	4.8
4	C2-C3-C4-O5 -58°; C3-C4-O5-H18 68°; C3-C4-C6-O7 179°; C4-C6-O7-H20 -47°; C4-C6-C8-C9 -73°; hydrogen bond O7-H···O5 2.19 Å	5.2
5	C2-C3-C4-O5 -173°; C3-C4-O5-H18 -80°; C3-C4-C6-O7 69°; C4-C6-O7-H20 167°; C4-C6-C8-C9 -78°; hydrogen bond O5-H···O7 2.15 Å	7.1

NC/C(Br)=C(/F)c1nnco1

conformer	shape	energy above the lowest (kJ/mol)
1	H12-N1-C2-C3 65°; N1-C2-C3-Br4 87°; C3-C5-C7-N8 24°	0.0
2	H12-N1-C2-C3 -81°; N1-C2-C3-Br4 -89°; C3-C5-C7-N8 -24°	3.9
3	H12-N1-C2-C3 -172°; N1-C2-C3-Br4 -62°; C3-C5-C7-N8 16°	7.3
4	H12-N1-C2-C3 -59°; N1-C2-C3-Br4 75°; C3-C5-C7-N8 -162°	10.4
5	H12-N1-C2-C3 166°; N1-C2-C3-Br4 -80°; C3-C5-C7-N8 163°	17.4

16
NC/C(Br)=C(/F)c1nnco1 conformer 1, 0.0 kJ/mol
N -1.166 -1.660 -1.463
C 0.160 -1.630 -0.871
C 0.188 -1.412 0.621
Br 0.043 -2.947 1.694
C 0.242 -0.222 1.227
F 0.262 -0.101 2.557
C 0.234 1.061 0.542
N -0.238 1.344 -0.629
N 0.000 2.708 -0.818
C 0.574 3.112 0.259
O 0.761 2.135 1.175
H -1.597 -0.750 -1.369
H -1.753 -2.340 -0.999
H 0.664 -2.572 -1.080
H 0.724 -0.833 -1.352
H 0.903 4.105 0.505

16
NC/C(Br)=C(/F)c1nnco1 conformer 2, 3.9 kJ/mol
N -2.267 0.127 0.807
C -1.575 0.897 -0.219
C -0.342 1.535 0.357
Br -0.535 3.235 1.119
C 0.859 0.952 0.400
F 1.928 1.565 0.914
C 1.146 -0.399 -0.054
N 0.336 -1.403 -0.164
N 1.103 -2.465 -0.650
C 2.297 -2.003 -0.767
O 2.415 -0.704 -0.412
H -1.812 -0.774 0.895
H -3.221 -0.045 0.523
H -1.281 0.304 -1.089
H -2.230 1.696 -0.561
H 3.179 -2.519 -1.099

16
NC/C(Br)=C(/F)c1nnco1 conformer 3, 7.3 kJ/mol
N 0.809 -0.973 -2.435
C -0.303 -0.424 -1.664
C -0.516 -1.232 -0.424
Br -0.969 -3.036 -0.698
C -0.420 -0.795 0.834
F -0.626 -1.617 1.868
C -0.090 0.557 1.269
N -0.097 1.669 0.610
N 0.313 2.654 1.512
C 0.516 2.042 2.624
O 0.284 0.712 2.562
H 1.032 -0.347 -3.196
H 0.551 -1.861 -2.844
H -0.061 0.595 -1.375
H -1.254 -0.399 -2.208
H 0.833 2.456 3.563

16
NC/C(Br)=C(/F)c1nnco1 conformer 4, 10.4 kJ/mol
N -0.983 -0.974 -2.058
C -1.283 0.090 -1.113
C -0.202 1.126 -0.960
Br -0.064 2.348 -2.384
C 0.673 1.236 0.046
F 1.568 2.221 0.077
C 0.808 0.354 1.199
N 1.414 0.625 2.307
N 1.321 -0.534 3.085
C 0.676 -1.385 2.372
O 0.313 -0.910 1.156
H -0.815 -0.588 -2.979
H -0.140 -1.459 -1.780
H -2.186 0.599 -1.445
H -1.499 -0.354 -0.145
H 0.400 -2.393 2.621